# Computed conformers (isolated molecules, atoms numbered as in the SMILES, hydrogens last, from a machine-learned potential, ±0.004 eV)

## N#Cc1ccc(COC(=O)/C=C/C2CC2)cc1

conformer	shape	energy above the lowest (eV)
1	C5-C6-C7-O8 83°; C6-C7-O8-C9 85°; C7-O8-C9-O10 1°; O8-C9-C11-C12 -179°; C11-C12-C13-C14 146°	0.000
2	C5-C6-C7-O8 -138°; C6-C7-O8-C9 -177°; C7-O8-C9-O10 0°; O8-C9-C11-C12 2°; C11-C12-C13-C14 -146°	0.059
3	C5-C6-C7-O8 85°; C6-C7-O8-C9 86°; C7-O8-C9-O10 1°; O8-C9-C11-C12 -179°; C11-C12-C13-C14 -24°	0.075
4	C5-C6-C7-O8 94°; C6-C7-O8-C9 -86°; C7-O8-C9-O10 0°; O8-C9-C11-C12 178°; C11-C12-C13-C14 -80°	0.079
5	C5-C6-C7-O8 -94°; C6-C7-O8-C9 -179°; C7-O8-C9-O10 0°; O8-C9-C11-C12 -179°; C11-C12-C13-C14 -32°	0.114

## N#Cc1ccc(COC(=O)/C=C\C2CC2)cc1

conformer	shape	energy above the lowest (eV)
1	C5-C6-C7-O8 -95°; C6-C7-O8-C9 86°; C7-O8-C9-O10 1°; O8-C9-C11-C12 -178°; C11-C12-C13-C14 145°	0.000
2	C5-C6-C7-O8 72°; C6-C7-O8-C9 80°; C7-O8-C9-O10 2°; O8-C9-C11-C12 176°; C11-C12-C13-C14 147°	0.000
3	C5-C6-C7-O8 -137°; C6-C7-O8-C9 -176°; C7-O8-C9-O10 0°; O8-C9-C11-C12 -180°; C11-C12-C13-C14 145°	0.031
4	C5-C6-C7-O8 105°; C6-C7-O8-C9 -179°; C7-O8-C9-O10 0°; O8-C9-C11-C12 -178°; C11-C12-C13-C14 147°	0.037
5	C5-C6-C7-O8 75°; C6-C7-O8-C9 80°; C7-O8-C9-O10 2°; O8-C9-C11-C12 -1°; C11-C12-C13-C14 146°	0.073

## O=C(F)/C=C/[C@@H](O)Br

conformer	shape	energy above the lowest (eV)
1	O1-C2-C4-C5 -180°; C4-C5-C6-O7 -1°; C5-C6-O7-H12 -178°	0.000
2	O1-C2-C4-C5 0°; C4-C5-C6-O7 -4°; C5-C6-O7-H12 -179°	0.006
3	O1-C2-C4-C5 179°; C4-C5-C6-O7 133°; C5-C6-O7-H12 -180°	0.038
4	O1-C2-C4-C5 0°; C4-C5-C6-O7 134°; C5-C6-O7-H12 180°	0.052
5	O1-C2-C4-C5 179°; C4-C5-C6-O7 127°; C5-C6-O7-H12 -66°	0.199